# Calculated bond strengths (gas phase, 298.15 K, some bonds left out, machine-learned potential, ±0.5 kcal/mol)

## 2-mercaptothiophene (Sc1cccs1)

bond	radicals formed	bond dissociation enthalpy (kcal/mol)
C-H	Sc1cc[c]s1 + hydrogen atom ([H])	116.9
C-H	Sc1[c]ccs1 + hydrogen atom ([H])	116.2
C-H	Sc1c[c]cs1 + hydrogen atom ([H])	115.3
C-S	sulfanyl radical ([SH]) + [c]1cccs1	91.9
S-H	[S]c1cccs1 + hydrogen atom ([H])	74.6

## CC(=O)c1c(C(=O)Nc2ncns2)nnn1C(C)=O

bond	radicals formed	bond dissociation enthalpy (kcal/mol)
C-N	CC(=O)c1c(C([NH])=O)nnn1C(C)=O + [c]1ncns1	120.3
C-C	CC(=O)c1[c]nnn1C(C)=O + O=[C]Nc1ncns1	114.9
C-H	CC(=O)c1c(C(=O)Nc2n[c]ns2)nnn1C(C)=O + hydrogen atom ([H])	113.3
N-H	CC(=O)c1c(C(=O)[N]c2ncns2)nnn1C(C)=O + hydrogen atom ([H])	106.1
C-C	acetyl radical (C[C]=O) + CC(=O)n1[c]c(C(=O)Nc2ncns2)nn1	104.3
C-H	[CH2]C(=O)n1nnc(C(=O)Nc2ncns2)c1C(C)=O + hydrogen atom ([H])	97.4
C-N	CC(=O)C1=C(C(=O)Nc2ncns2)N=N[N]1 + acetyl radical (C[C]=O)	96.7
C-H	[CH2]C(=O)c1c(C(=O)Nc2ncns2)nnn1C(C)=O + hydrogen atom ([H])	96.5
C-C	CC(=O)c1c(C(=O)Nc2ncns2)nnn1[C]=O + methyl radical ([CH3])	96.0
C-N	CC(=O)c1c([C]=O)nnn1C(C)=O + [NH]c1ncns1	93.3
C-C	methyl radical ([CH3]) + CC(=O)n1nnc(C(=O)Nc2ncns2)c1[C]=O	84.1

## C[Si](C)(C)C(=O)CCC(=O)B(O)O

bond	radicals formed	bond dissociation enthalpy (kcal/mol)
B-O	C[Si](C)(C)C(=O)CCC(=O)[B]O + hydroxyl radical ([OH])	146.7
O-H	C[Si](C)(C)C(=O)CCC(=O)B([O])O + hydrogen atom ([H])	106.1
C-H	[CH2][Si](C)(C)C(=O)CCC(=O)B(O)O + hydrogen atom ([H])	99.6
C-B	C[Si](C)(C)C(=O)CC[C]=O + O[B]O	92.3
C-Si	methyl radical ([CH3]) + C[Si](C)C(=O)CCC(=O)B(O)O	88.5
C-H	C[Si](C)(C)C(=O)C[CH]C(=O)B(O)O + hydrogen atom ([H])	88.4
C-H	C[Si](C)(C)C(=O)[CH]CC(=O)B(O)O + hydrogen atom ([H])	88.3
C-C	[CH2]CC(=O)[Si](C)(C)C + O=[C]B(O)O	80.5
C-Si	C[Si](C)C + O=[C]CCC(=O)B(O)O	76.3
C-C	[CH2]C(=O)[Si](C)(C)C + [CH2]C(=O)B(O)O	75.3
C-C	C[Si](C)(C)[C]=O + [CH2]CC(=O)B(O)O	74.7

## CCC=C=CCC

bond	radicals formed	bond dissociation enthalpy (kcal/mol)
C-H	[CH2]CC=C=CCC + hydrogen atom ([H])	101.5
C-H	CC[C]=C=CCC + hydrogen atom ([H])	87.9
C-H	C[CH]C=C=CCC + hydrogen atom ([H])	86.7
C-C	ethyl radical ([CH2]C) + [CH]=C=CCC	78.5
C-C	methyl radical ([CH3]) + [CH2]C=C=CCC	76.6

## Nc1nncn1C(=O)O

bond	radicals formed	bond dissociation enthalpy (kcal/mol)
C-H	Nc1nn[c]n1C(=O)O + hydrogen atom ([H])	119.0
C-N	amino radical ([NH2]) + O=C(O)n1[c]nnc1	116.0
C-O	Nc1nncn1[C]=O + hydroxyl radical ([OH])	111.8
N-H	[NH]c1nncn1C(=O)O + hydrogen atom ([H])	88.5
C-N	NC1=NN=C[N]1 + O=[C]O	78.4

## NC(=O)c1cnc([N+](=O)[O-])nc1

bond	radicals formed	bond dissociation enthalpy (kcal/mol)
N-H	[NH]C(=O)c1cnc([N+](=O)[O-])nc1 + hydrogen atom ([H])	111.6
C-H	NC(=O)c1[c]nc([N+](=O)[O-])nc1 + hydrogen atom ([H])	106.4
C-C	N[C]=O + O=[N+]([O-])c1nc[c]cn1	101.8
C-N	amino radical ([NH2]) + O=[C]c1cnc([N+](=O)[O-])nc1	100.2
C-N	NC(=O)c1cn[c]nc1 + O=[N+][O-]	63.5